# Conformers of N#C[C@H]1CCC(=O)[C@H](C=O)C1 (calculated, isolated molecules, atoms numbered as in the SMILES, hydrogens last, ±0.1 kcal/mol)

conformer: shape; ΔE (kcal/mol)
- 1: C6-C8-C9-O10 -127°; 0.00
- 2: C6-C8-C9-O10 -120°; 0.73
- 3: C6-C8-C9-O10 160°; 1.77
- 4: C6-C8-C9-O10 -127°; 2.56
- 5: C6-C8-C9-O10 -130°; 3.96